Enthalpies of homolysis, calculated (gas phase, 298.15 K, ±0.02 eV)

CC(=O)c1cnc(C(=O)O)cn1

| bond | radicals formed | enthalpy of homolysis (eV) |
| --- | --- | --- |
| O-H | CC(=O)c1cnc(C([O])=O)cn1 + hydrogen atom, [H] | 4.894 |
| C-O | CC(=O)c1cnc([C]=O)cn1 + hydroxyl radical, [OH] | 4.862 |
| C-H | CC(=O)c1[c]nc(C(=O)O)cn1 + hydrogen atom, [H] | 4.809 |
| C-H | CC(=O)c1cnc(C(=O)O)[c]n1 + hydrogen atom, [H] | 4.791 |
| C-C | CC(=O)c1cn[c]cn1 + O=[C]O | 4.358 |
| C-H | [CH2]C(=O)c1cnc(C(=O)O)cn1 + hydrogen atom, [H] | 4.139 |
| C-C | acetyl radical, C[C]=O + O=C(O)c1cn[c]cn1 | 4.057 |
| C-C | methyl radical, [CH3] + O=[C]c1cnc(C(=O)O)cn1 | 3.896 |

O=C1C=C(CCO)C(=O)O1

| bond | radicals formed | enthalpy of homolysis (eV) |
| --- | --- | --- |
| C-H | O=C1[C]=C(CCO)C(=O)O1 + hydrogen atom, [H] | 5.160 |
| C-C | O=C1[C]=CC(=O)O1 + [CH2]CO | 4.902 |
| O-H | [O]CCC1=CC(=O)OC1=O + hydrogen atom, [H] | 4.581 |
| C-O | [CH2]CC1=CC(=O)OC1=O + hydroxyl radical, [OH] | 4.111 |
| C-H | O=C1C=C(C[CH]O)C(=O)O1 + hydrogen atom, [H] | 4.061 |
| C-H | O=C1C=C([CH]CO)C(=O)O1 + hydrogen atom, [H] | 3.698 |
| C-C | [CH2]C1=CC(=O)OC1=O + [CH2]O | 3.166 |

C#CCC(C)C(=O)O

| bond | radicals formed | enthalpy of homolysis (eV) |
| --- | --- | --- |
| C-H | [C]#CCC(C)C(=O)O + hydrogen atom, [H] | 5.781 |
| C-C | [C]#C + [CH2]C(C)C(=O)O | 5.448 |
| O-H | C#CCC(C)C([O])=O + hydrogen atom, [H] | 4.763 |
| C-O | C#CCC(C)[C]=O + hydroxyl radical, [OH] | 4.734 |
| C-H | C#CCC([CH2])C(=O)O + hydrogen atom, [H] | 4.441 |
| C-C | C#CC[CH]C + O=[C]O | 3.984 |
| C-H | C#CC[C](C)C(=O)O + hydrogen atom, [H] | 3.972 |
| C-H | C#C[CH]C(C)C(=O)O + hydrogen atom, [H] | 3.902 |
| C-C | C#CC[CH]C(=O)O + methyl radical, [CH3] | 3.664 |
| C-C | C#C[CH2] + C[CH]C(=O)O | 3.082 |

CC(=O)OC1CCCCC1Cl

| bond | radicals formed | enthalpy of homolysis (eV) |
| --- | --- | --- |
| C-H | CC(=O)OC1[CH]CCCC1Cl + hydrogen atom, [H] | 4.360 |
| C-O | acetyl radical, C[C]=O + [O]C1CCCCC1Cl | 4.359 |
| C-H | CC(=O)OC1CC[CH]CC1Cl + hydrogen atom, [H] | 4.326 |
| C-H | CC(=O)OC1C[CH]CCC1Cl + hydrogen atom, [H] | 4.299 |
| C-H | [CH2]C(=O)OC1CCCCC1Cl + hydrogen atom, [H] | 4.282 |
| C-H | CC(=O)OC1CCC[CH]C1Cl + hydrogen atom, [H] | 4.273 |
| C-H | CC(=O)O[C]1CCCCC1Cl + hydrogen atom, [H] | 4.219 |
| C-H | CC(=O)OC1CCCC[C]1Cl + hydrogen atom, [H] | 4.214 |
| C-C | methyl radical, [CH3] + O=[C]OC1CCCCC1Cl | 4.105 |
| C-O | CC([O])=O + ClC1[CH]CCCC1 | 3.846 |
| C-Cl | CC(=O)OC1[CH]CCCC1 + chlorine atom, [Cl] | 3.721 |

NC(F)C(=O)NCCc1ccccc1

| bond | radicals formed | enthalpy of homolysis (eV) |
| --- | --- | --- |
| C-H | NC(F)C(=O)NCCc1cc[c]cc1 + hydrogen atom, [H] | 4.898 |
| C-H | NC(F)C(=O)NCCc1c[c]ccc1 + hydrogen atom, [H] | 4.881 |
| C-H | NC(F)C(=O)NCCc1[c]cccc1 + hydrogen atom, [H] | 4.873 |
| N-H | NC(F)C(=O)[N]CCc1ccccc1 + hydrogen atom, [H] | 4.756 |
| C-C | [CH2]CNC(=O)C(N)F + phenyl radical, [c]1ccccc1 | 4.527 |
| N-H | [NH]C(F)C(=O)NCCc1ccccc1 + hydrogen atom, [H] | 4.416 |
| C-F | N[CH]C(=O)NCCc1ccccc1 + fluorine atom, [F] | 4.345 |
| C-N | NC(F)[C]=O + [NH]CCc1ccccc1 | 4.343 |
| C-N | [NH]C(=O)C(N)F + [CH2]Cc1ccccc1 | 4.317 |
| C-H | NC(F)C(=O)N[CH]Cc1ccccc1 + hydrogen atom, [H] | 4.058 |
| C-H | NC(F)C(=O)NC[CH]c1ccccc1 + hydrogen atom, [H] | 3.929 |
| C-H | N[C](F)C(=O)NCCc1ccccc1 + hydrogen atom, [H] | 3.863 |
| C-N | amino radical, [NH2] + O=C([CH]F)NCCc1ccccc1 | 3.833 |
| C-C | N[CH]F + O=[C]NCCc1ccccc1 | 3.734 |
| C-C | [CH2]NC(=O)C(N)F + benzyl radical, [CH2]c1ccccc1 | 3.142 |

C=CCOP(=O)(O)OP(=O)(O)O

| bond | radicals formed | enthalpy of homolysis (eV) |
| --- | --- | --- |
| O-P | C=CCO[P](=O)OP(=O)(O)O + hydroxyl radical, [OH] | 5.578 |
| O-P | C=CCOP(=O)(O)O[P](=O)O + hydroxyl radical, [OH] | 5.532 |
| O-P | C=CCO[P](=O)O + [O]P(=O)(O)O | 5.392 |
| O-P | C=CCOP([O])(=O)O + O=[P](O)O | 5.367 |
| O-H | C=CCOP([O])(=O)OP(=O)(O)O + hydrogen atom, [H] | 5.288 |
| O-H | C=CCOP(=O)(O)OP([O])(=O)O + hydrogen atom, [H] | 5.136 |
| O-P | C=CC[O] + O=[P](O)OP(=O)(O)O | 5.111 |
| C-H | [CH]=CCOP(=O)(O)OP(=O)(O)O + hydrogen atom, [H] | 4.882 |
| C-H | C=[C]COP(=O)(O)OP(=O)(O)O + hydrogen atom, [H] | 4.745 |
| C-C | vinyl radical, [CH]=C + [CH2]OP(=O)(O)OP(=O)(O)O | 4.532 |
| C-H | C=C[CH]OP(=O)(O)OP(=O)(O)O + hydrogen atom, [H] | 3.665 |
| C-O | allyl radical, [CH2]C=C + [O]P(=O)(O)OP(=O)(O)O | 3.600 |